Calculated enthalpies of isomers (isolated molecules, 298.15 K)

**C3H3FN2O3 (±0.19 kcal/mol)**

isomer,enthalpy above the lowest of these (kcal/mol)
O=C(C[N+](=O)[O-])/N=C\F,1.0
O=C(C[N+](=O)[O-])/N=C/F,0.0

**C14H18O2S (±0.7 kcal/mol)**

isomer,enthalpy above the lowest of these (kcal/mol)
C#Cc1ccc(S(C)(=O)=O)c(C(C)(C)CC)c1,42.5
C#C[C@@H](CCc1ccccc1)CCS(C)(=O)=O,34.6
CCOCC(=O)c1ccc(C[C@@H]2CCS2)cc1,16.8
O=S(=O)(c1ccccc1)[C@@H]1CCC[C@@H]2C[C@@H]2C1,15.0
c1ccc(S[C@@]23CCCO[C@H]2CCOC3)cc1,5.2
c1ccc2c(c1)CCC[C@@H]2CO[C@H]1OCCS1,0.0

**C11H7Cl (±0.5 kcal/mol)**

isomer,enthalpy above the lowest of these (kcal/mol)
C#CC1=C[C@@H]1c1ccc(Cl)cc1,18.4
C#CC#CCc1ccc(Cl)cc1,0.7
C#CC=C=Cc1ccc(Cl)cc1,0.0

**C9H13NOSi (±0.5 kcal/mol)**

isomer,enthalpy above the lowest of these (kcal/mol)
Nc1ccc(C[SiH2][C@@H]2CO2)cc1,62.1
Nc1ccc([SiH2]C[C@@H]2CO2)cc1,58.5
CC(=O)[SiH2]Cc1ccc(N)cc1,37.3
NC(=O)[SiH2]CCc1ccccc1,24.5
Cc1ccc([SiH2]CC(N)=O)cc1,15.0
CC(=O)N[SiH2]Cc1ccccc1,0.0